Molecules relaxed and distorted, calculated positions (Å). Atoms in the order of the SMILES, hydrogens last

**NCC(=O)Oc1ccccc1**

Relaxed:
20
positions
N 1.510 2.880 -2.487
C 0.348 2.397 -1.780
C 0.566 1.134 -0.973
O 1.600 0.537 -0.873
O -0.595 0.767 -0.369
C -0.575 -0.373 0.433
C -1.379 -1.435 0.057
C -1.436 -2.560 0.873
C -0.693 -2.611 2.047
C 0.110 -1.532 2.406
C 0.173 -0.403 1.599
H 1.850 2.166 -3.116
H 2.263 3.047 -1.833
H -0.019 3.162 -1.096
H -0.464 2.204 -2.481
H -1.949 -1.373 -0.858
H -2.061 -3.394 0.590
H -0.738 -3.485 2.680
H 0.690 -1.568 3.317
H 0.796 0.438 1.863

0.330 eV higher:
20
positions
N 1.532 2.861 -2.518
C 0.328 2.377 -1.791
C 0.592 1.103 -0.975
O 1.623 0.530 -0.825
O -0.557 0.752 -0.364
C -0.541 -0.378 0.445
C -1.392 -1.428 0.064
C -1.440 -2.535 0.858
C -0.694 -2.642 2.042
C 0.093 -1.529 2.403
C 0.139 -0.415 1.616
H 1.860 2.181 -3.124
H 2.252 3.059 -1.828
H -0.029 3.165 -1.079
H -0.425 2.225 -2.530
H -1.926 -1.386 -0.823
H -2.053 -3.392 0.590
H -0.761 -3.470 2.686
H 0.654 -1.589 3.325
H 0.781 0.456 1.865

**C#CCc1cc(C(N)=O)n[nH]1**

Relaxed:
18
positions
C -0.111 0.362 -4.041
C 0.344 -0.270 -3.122
C 0.875 -1.006 -1.976
C 0.392 -0.457 -0.668
C 0.600 -0.871 0.629
C -0.111 0.056 1.411
C -0.223 0.064 2.891
N -0.960 1.081 3.392
O 0.319 -0.786 3.573
N -0.716 0.978 0.663
N -0.394 0.642 -0.591
H -0.497 0.902 -4.869
H 0.586 -2.055 -2.058
H 1.965 -0.976 -2.004
H 1.170 -1.711 0.980
H -1.102 1.128 4.383
H -1.404 1.735 2.774
H -0.732 1.185 -1.366

1.652 eV higher:
18
positions
C -0.065 0.319 -4.062
C 0.362 -0.310 -3.093
C 0.895 -0.970 -1.900
C 0.394 -0.391 -0.683
C 0.593 -0.863 0.628
C -0.155 0.073 1.419
C -0.269 0.023 2.861
N -1.060 1.047 3.351
O 0.340 -0.808 3.579
N -0.727 0.966 0.596
N -0.417 0.621 -0.715
H -0.532 0.896 -4.866
H 0.579 -2.101 -2.057
H 1.949 -1.012 -1.951
H 1.120 -1.763 0.998
H -1.132 1.154 4.415
H -1.403 1.720 2.786
H -0.663 1.166 -1.342

**O=C1CC(=O)N(CO)C(=O)N1**

Relaxed:
17
positions
O -3.203 -0.924 -0.698
C -2.053 -0.636 -0.480
C -0.894 -1.268 -1.197
C 0.499 -0.919 -0.740
O 1.466 -1.470 -1.206
N 0.617 0.067 0.235
C 1.947 0.522 0.664
O 2.202 1.829 0.263
C -0.449 0.724 0.823
O -0.281 1.604 1.640
N -1.716 0.331 0.446
H -0.968 -0.998 -2.251
H -1.005 -2.350 -1.152
H 1.993 0.414 1.746
H 2.662 -0.131 0.179
H 1.652 2.399 0.808
H -2.471 0.806 0.917

6.024 eV higher:
17
positions
O -3.349 -0.940 -0.652
C -1.996 -0.531 -0.642
C -1.027 -1.255 -1.266
C 0.594 -0.873 -0.893
O 1.572 -1.396 -1.282
N 0.621 0.006 0.188
C 1.895 0.572 0.719
O 2.168 1.780 0.383
C -0.506 0.834 0.806
O -0.241 1.613 1.649
N -1.727 0.406 0.498
H -1.045 -1.064 -2.466
H -1.000 -2.509 -1.065
H 1.982 0.425 1.605
H 2.558 -0.248 0.059
H 1.692 2.275 1.008
H -2.289 0.889 0.929